Bond lengths and angles of CN(C)C1=CCC[C@H]1CCl (calculated, gas phase, atoms numbered as in the SMILES, hydrogens last)

bond,length (Å)
C1-N2,1.447
N2-C3,1.454
N2-C4,1.392
C4=C5,1.346
C5-C6,1.504
C6-C7,1.538
C7-C8,1.535
C8-C9,1.521
C9-Cl10,1.791
C8-C4,1.517
C1-H11,1.088
C1-H12,1.088
C1-H13,1.098
C3-H14,1.097
C3-H15,1.088
C3-H16,1.087
C5-H17,1.079
C6-H18,1.094
C6-H19,1.090
C7-H20,1.089
C7-H21,1.089
C8-H22,1.090
C9-H23,1.088
C9-H24,1.086

angle,value (degrees)
C1-N2-C3,112.8
C1-N2-C4,114.7
C3-N2-C4,116.1
N2-C4-C5,128.0
N2-C4-C8,120.4
C5-C4-C8,111.1
C4-C5-C6,111.6
C5-C6-C7,102.9
C6-C7-C8,105.4
C7-C8-C9,113.4
C7-C8-C4,102.7
C9-C8-C4,108.3
C8-C9-Cl10,111.5